## Bond dissociation enthalpies of CN(C#N)c1nnno1 (calculated, isolated molecules, 298.15 K, some bonds left out, ±2 kJ/mol)

{"bond": "C-N", "radicals_formed": "[CH3] (methyl radical) + N#C[N]c1nnno1", "bond_dissociation_enthalpy_kj_per_mol": 332.7}
{"bond": "C-N", "radicals_formed": "C[N]c1nnno1 + [C]#N", "bond_dissociation_enthalpy_kj_per_mol": 427.7}